## Geometry and vibrations (calculated, isolated molecules, Å, at the energy minimum)

### C[Si](C)(C)C(=O)C[N+](=O)[O-], C5H11NO3Si

Frequencies (harmonic, cm-1): 16, 47, 68, 116, 130, 137, 152, 162, 178, 206, 209, 226, 350, 368, 454, 486, 519, 636, 690, 696, 708, 713, 760, 771, 786, 871, 872, 878, 938, 963, 1092, 1204, 1290, 1295, 1301, 1302, 1414, 1443, 1455, 1457, 1461, 1467, 1472, 1479, 1608, 1696, 3032, 3033, 3036, 3104, 3111, 3112, 3118, 3132, 3133, 3134, 3186
Zero-point energy: 101.0 kcal/mol
Entropy at 298.15 K (vibrations below 60 cm^-1 counted as 60): 479.7 J/(mol K)
Rotational constants (GHz): 1.550, 0.874, 0.750

21
C[Si](C)(C)C(=O)C[N+](=O)[O-] C5H11NO3Si
C -1.670 1.204 0.404
Si -0.254 0.038 0.719
C 0.374 0.177 2.461
C -0.700 -1.723 0.305
C 1.243 0.655 -0.354
O 2.116 1.306 0.186
C 1.434 0.448 -1.869
N 0.444 -0.500 -2.426
O -0.697 -0.079 -2.571
O 0.806 -1.643 -2.649
H -2.511 0.950 1.051
H -2.007 1.145 -0.630
H -1.385 2.235 0.618
H -0.408 -0.105 3.168
H 1.230 -0.477 2.624
H 0.688 1.196 2.682
H -1.418 -2.085 1.043
H 0.169 -2.381 0.344
H -1.156 -1.817 -0.679
H 1.278 1.401 -2.367
H 2.426 0.054 -2.060

### C[Si](C)(C)CC(=O)S(C)(=O)=O, C6H14O3SSi

Frequencies (harmonic, cm-1): 21, 45, 78, 111, 146, 160, 171, 174, 178, 186, 194, 199, 218, 231, 257, 316, 334, 370, 471, 514, 554, 629, 658, 686, 702, 709, 719, 734, 777, 797, 830, 873, 876, 889, 970, 974, 1049, 1129, 1159, 1236, 1291, 1292, 1299, 1350, 1359, 1450, 1451, 1456, 1458, 1462, 1464, 1468, 1474, 1481, 1769, 3028, 3029, 3031, 3056, 3070, 3109, 3112, 3113, 3114, 3120, 3125, 3133, 3176, 3193
Zero-point energy: 123.3 kcal/mol
Entropy at 298.15 K (vibrations below 60 cm^-1 counted as 60): 514.7 J/(mol K)
Rotational constants (GHz): 1.466, 0.540, 0.499

25
C[Si](C)(C)CC(=O)S(C)(=O)=O C6H14O3SSi
C 2.257 -1.148 -1.923
Si 1.017 -0.869 -0.558
C 1.757 -1.299 1.091
C -0.549 -1.818 -0.882
C 0.622 1.014 -0.604
C -0.799 1.317 -0.347
O -1.691 1.423 -1.149
S -1.224 1.477 1.437
C -2.913 1.978 1.391
O -1.145 0.155 2.000
O -0.430 2.536 1.990
H 3.145 -0.529 -1.784
H 2.579 -2.190 -1.942
H 1.831 -0.912 -2.899
H 2.014 -2.360 1.126
H 2.670 -0.731 1.273
H 1.054 -1.089 1.896
H -1.040 -1.480 -1.796
H -1.249 -1.701 -0.054
H -0.332 -2.882 -0.991
H 0.859 1.369 -1.607
H 1.253 1.519 0.128
H -3.206 2.068 2.435
H -3.497 1.217 0.885
H -2.986 2.935 0.884

### C[Si](C)(C)CC(=O)c1ccc([N+](=O)[O-])cc1, C11H15NO3Si

Frequencies (harmonic, cm-1): 18, 19, 38, 55, 86, 109, 142, 146, 160, 166, 189, 192, 216, 225, 240, 265, 293, 319, 416, 443, 458, 510, 538, 562, 623, 636, 662, 680, 688, 697, 704, 720, 725, 761, 767, 810, 832, 852, 868, 870, 875, 884, 897, 988, 1013, 1029, 1034, 1116, 1130, 1136, 1142, 1195, 1292, 1293, 1296, 1301, 1321, 1346, 1386, 1432, 1456, 1456, 1458, 1462, 1469, 1472, 1475, 1529, 1586, 1646, 1652, 1722, 3026, 3028, 3031, 3063, 3108, 3111, 3112, 3113, 3114, 3120, 3126, 3214, 3215, 3236, 3237
Zero-point energy: 151.6 kcal/mol
Entropy at 298.15 K (vibrations below 60 cm^-1 counted as 60): 566.7 J/(mol K)
Rotational constants (GHz): 1.081, 0.214, 0.195

31
C[Si](C)(C)CC(=O)c1ccc([N+](=O)[O-])cc1 C11H15NO3Si
C -2.129 -0.125 -0.385
Si -1.261 -1.325 -1.522
C -1.531 -3.071 -0.941
C -1.858 -1.098 -3.274
C 0.612 -0.991 -1.517
C 1.173 -1.066 -0.136
O 1.485 -2.134 0.358
C 1.296 0.186 0.691
C 1.756 0.049 2.003
C 1.884 1.155 2.827
C 1.543 2.399 2.316
N 1.669 3.581 3.183
O 1.374 4.666 2.706
O 2.059 3.402 4.327
C 1.087 2.573 1.021
C 0.966 1.453 0.208
H -1.768 -0.209 0.641
H -1.993 0.910 -0.703
H -3.201 -0.329 -0.376
H -2.597 -3.300 -0.884
H -1.094 -3.226 0.045
H -1.068 -3.787 -1.622
H -1.708 -0.073 -3.617
H -2.924 -1.319 -3.348
H -1.332 -1.762 -3.960
H 0.815 -0.041 -2.008
H 1.063 -1.793 -2.102
H 2.007 -0.940 2.358
H 2.234 1.073 3.844
H 0.835 3.561 0.670
H 0.607 1.581 -0.801

### Cc1ccc(C(=O)CCl)cc1, C9H9ClO

Frequencies (harmonic, cm-1): 22, 40, 76, 97, 157, 196, 272, 341, 350, 411, 460, 480, 548, 639, 649, 693, 729, 789, 825, 848, 860, 942, 975, 1002, 1011, 1036, 1062, 1064, 1134, 1165, 1205, 1245, 1280, 1318, 1333, 1343, 1418, 1439, 1480, 1497, 1499, 1552, 1619, 1660, 1739, 3042, 3098, 3110, 3133, 3179, 3179, 3180, 3205, 3211
Zero-point energy: 98.4 kcal/mol
Entropy at 298.15 K (vibrations below 60 cm^-1 counted as 60): 432.4 J/(mol K)
Rotational constants (GHz): 1.957, 0.536, 0.445

20
Cc1ccc(C(=O)CCl)cc1 C9H9ClO
C -0.799 2.563 -2.021
C -0.337 1.417 -1.169
C 0.766 0.646 -1.546
C 1.177 -0.431 -0.780
C 0.492 -0.768 0.389
C 0.986 -1.920 1.186
O 1.978 -2.542 0.866
C 0.249 -2.321 2.452
Cl -1.339 -3.028 2.051
C -0.608 -0.002 0.775
C -1.013 1.079 0.002
H -1.517 2.219 -2.767
H -1.286 3.329 -1.421
H 0.036 3.018 -2.551
H 1.307 0.900 -2.448
H 2.032 -1.026 -1.067
H 0.831 -3.081 2.959
H 0.074 -1.473 3.108
H -1.164 -0.248 1.668
H -1.867 1.667 0.314

### Cc1ccc(C(=O)CN)cc1, C9H11NO

Frequencies (harmonic, cm-1): 31, 44, 69, 99, 146, 184, 270, 287, 315, 353, 411, 463, 468, 572, 607, 646, 723, 765, 820, 825, 861, 923, 940, 978, 994, 1003, 1016, 1039, 1064, 1131, 1158, 1173, 1203, 1240, 1260, 1328, 1339, 1383, 1400, 1418, 1438, 1470, 1497, 1500, 1551, 1619, 1659, 1680, 1745, 3039, 3041, 3081, 3108, 3132, 3176, 3177, 3201, 3208, 3505, 3578
Zero-point energy: 114.9 kcal/mol
Entropy at 298.15 K (vibrations below 60 cm^-1 counted as 60): 436.7 J/(mol K)
Rotational constants (GHz): 3.388, 0.555, 0.481

22
Cc1ccc(C(=O)CN)cc1 C9H11NO
C 1.770 0.146 3.384
C 0.996 0.032 2.102
C 1.571 0.388 0.884
C 0.845 0.312 -0.299
C -0.479 -0.125 -0.285
C -1.300 -0.228 -1.526
O -2.451 -0.614 -1.486
C -0.666 0.165 -2.855
N -1.531 0.046 -4.008
C -1.060 -0.486 0.932
C -0.330 -0.410 2.107
H 2.836 0.013 3.214
H 1.626 1.130 3.830
H 1.440 -0.597 4.108
H 2.599 0.725 0.860
H 1.323 0.592 -1.227
H 0.224 -0.450 -3.005
H -0.310 1.194 -2.774
H -1.865 -0.907 -4.075
H -2.363 0.602 -3.856
H -2.085 -0.829 0.933
H -0.790 -0.698 3.043

### Cc1ccc(CC(=O)C(N)=O)cc1, C10H11NO2

Frequencies (harmonic, cm-1): 25, 30, 43, 61, 83, 146, 210, 297, 308, 326, 366, 409, 413, 417, 474, 524, 530, 571, 647, 650, 707, 730, 753, 812, 834, 854, 881, 948, 968, 987, 1010, 1042, 1065, 1087, 1114, 1136, 1205, 1216, 1236, 1244, 1306, 1326, 1351, 1402, 1418, 1446, 1472, 1496, 1503, 1553, 1602, 1624, 1663, 1759, 1778, 3039, 3081, 3105, 3128, 3147, 3168, 3174, 3185, 3197, 3598, 3742
Zero-point energy: 121.0 kcal/mol
Entropy at 298.15 K (vibrations below 60 cm^-1 counted as 60): 472.4 J/(mol K)
Rotational constants (GHz): 1.640, 0.443, 0.404

24
Cc1ccc(CC(=O)C(N)=O)cc1 C10H11NO2
C -3.590 -1.480 -0.437
C -2.260 -0.784 -0.508
C -1.995 0.342 0.268
C -0.776 1.007 0.178
C 0.206 0.560 -0.701
C 1.543 1.260 -0.804
C 2.533 0.547 0.076
O 3.304 -0.300 -0.315
C 2.505 0.921 1.569
N 3.285 0.122 2.318
O 1.841 1.854 1.977
C -0.046 -0.577 -1.469
C -1.264 -1.237 -1.374
H -4.225 -1.185 -1.273
H -3.470 -2.561 -0.481
H -4.114 -1.231 0.483
H -2.749 0.705 0.954
H -0.578 1.869 0.800
H 1.450 2.293 -0.476
H 1.919 1.219 -1.824
H 3.378 0.301 3.300
H 3.833 -0.585 1.863
H 0.716 -0.944 -2.145
H -1.444 -2.116 -1.980